Proton affinities (calculated, gas phase, 298.15 K, machine-learned potential, ±2 kJ/mol)

**CN(CCN)C(=O)CC(N)=O**

| ion formed | atom | proton affinity (kJ/mol) |
| --- | --- | --- |
| CN(CC[NH3+])C(=O)CC(N)=O | N | 998 |
| CN(CCN)C(=[OH+])CC(N)=O | O | 962 |

**CN(CCN)C(=O)CC1CC1**

| ion formed | atom | proton affinity (kJ/mol) |
| --- | --- | --- |
| CN(CC[NH3+])C(=O)CC1CC1 | N | 985 |
| CN(CCN)C(=[OH+])CC1CC1 | O | 984 |

**CN(CCN)C(=O)CCO**

| ion formed | atom | proton affinity (kJ/mol) |
| --- | --- | --- |
| CN(CC[NH3+])C(=O)CCO | N | 972 |
| CN(CCN)C(=[OH+])CCO | O | 970 |

**CN(CCN)C(=O)CCc1ccccc1**

| ion formed | atom | proton affinity (kJ/mol) |
| --- | --- | --- |
| CN(CC[NH3+])C(=O)CCc1ccccc1 | N | 1002 |
| CN(CCN)C(=[OH+])CCc1ccccc1 | O | 981 |

**CN(CCN)C(=O)CN**

| ion formed | atom | proton affinity (kJ/mol) |
| --- | --- | --- |
| CN(CC[NH3+])C(=O)CN | N | 976 |
| CN(CCN)C(=[OH+])CN | O | 973 |
| CN(CCN)C(=O)C[NH3+] | N | 964 |

**CN(CCN)C(=O)CS**

| ion formed | atom | proton affinity (kJ/mol) |
| --- | --- | --- |
| CN(CC[NH3+])C(=O)CS | N | 971 |
| CN(CCN)C(=O)C[SH2+] | S | 841 |